**Isomers of C11H12O, calculated (gas phase, 298.15 K, machine-learned potential, ±0.2 kcal/mol)**

isomer,enthalpy above the lowest of these (kcal/mol)
C=C(O)/C=C/c1ccc(C)cc1,0.0
C=C(O)/C=C\c1ccc(C)cc1,4.0